Vibrations of COC(=O)CC(=O)C[C@H](O)N(C)C, C8H15NO4 (computed, gas phase, harmonic):

Frequencies (harmonic, cm-1): 21, 24, 46, 86, 97, 142, 150, 153, 173, 222, 232, 242, 280, 293, 332, 350, 399, 436, 491, 526, 546, 596, 605, 648, 714, 847, 875, 887, 922, 952, 1030, 1047, 1063, 1074, 1105, 1121, 1131, 1186, 1189, 1203, 1211, 1227, 1233, 1256, 1296, 1344, 1362, 1377, 1388, 1433, 1443, 1448, 1456, 1480, 1485, 1492, 1497, 1507, 1508, 1512, 1528, 1765, 1794, 2998, 3005, 3026, 3044, 3065, 3069, 3084, 3092, 3105, 3123, 3129, 3132, 3153, 3186, 3777
Zero-point energy: 618.9 kJ/mol
Entropy at 298.15 K (vibrations below 60 cm^-1 counted as 60): 513.0 J/(mol K)
Rotational constants (GHz): 1.638, 0.337, 0.311